Reaction enthalpies from bond strengths, computed (isolated molecules, 298.15 K, bond dissociation enthalpies in kcal/mol, ±0.5 kcal/mol)

CCC1CCCCO1 + bromine (BrBr) -> BrC1CCCCO1 + bromoethane (CCBr): ΔH -8.4 kcal/mol
  broken: C-C in CCC1CCCCO1 87.7, Br-Br in bromine (BrBr) 46.0
  formed: C-Br in BrC1CCCCO1 71.2, C-Br in bromoethane (CCBr) 70.9